Reaction energies (computed, gas phase, 298.15 K, ±0.8 kcal/mol):

reaction	type	ΔH (kcal/mol)	Gibbs energy of reaction (kcal/mol)	log10 K
O=C(O)COc1cccc(F)c1 + chlorine, ClCl ⇌ O=C(O)C(Cl)Oc1cccc(F)c1 + hydrogen chloride, Cl	chlorination of a saturated carbon	-26.7	-26.2	19.2